Reaction enthalpies from bond strengths (computed, gas phase, 298.15 K, bond dissociation enthalpies in kcal/mol, machine-learned potential, ±0.5 kcal/mol):

CC1(Cl)CCCCCC2CCCCC21 + Cl -> CC1(Cl)CCCCCC2CC(Cl)CCC21 + [H][H]
Broken: C-H in CC1(Cl)CCCCCC2CCCCC21 97.1, Cl-H in Cl 103.0
Formed: C-Cl in CC1(Cl)CCCCCC2CC(Cl)CCC21 82.6, H-H in [H][H] 104.1
ΔH = 200.1 - 186.7 = 13.4 kcal/mol

CCCC#CCCC + OO -> CCO + CCCC#CCO
Broken: C-C in CCCC#CCCC 77.7, O-O in OO 50.1
Formed: C-O in CCO 93.9, C-O in CCCC#CCO 80.6
ΔH = 127.8 - 174.5 = -46.7 kcal/mol

CC(=O)c1nc(Cl)co1 + BrBr -> Clc1coc(Br)n1 + CC(=O)Br
Broken: C-C in CC(=O)c1nc(Cl)co1 103.6, Br-Br in BrBr 46.0
Formed: C-Br in Clc1coc(Br)n1 84.2, C-Br in CC(=O)Br 69.3
ΔH = 149.6 - 153.5 = -3.9 kcal/mol